Electron affinities of radicals (calculated, isolated molecules, 298.15 K, ±2 kJ/mol):

| radical | anion | electron affinity (kJ/mol) |
| --- | --- | --- |
| [CH2]C(=O)NC(O)C(=O)OCOC(C)=O | [CH2-]C(=O)NC(O)C(=O)OCOC(C)=O | 205.7 |
| CC(=O)[N]C(O)C(=O)OCOC(C)=O | CC(=O)[N-]C(O)C(=O)OCOC(C)=O | 330.8 |
| CC(=O)N[C](O)C(=O)OCOC(C)=O | CC(=O)N[C-](O)C(=O)OCOC(C)=O | 147.7 |
| CC(=O)NC([O])C(=O)OCOC(C)=O | CC(=O)NC([O-])C(=O)OCOC(C)=O | 307.2 |
| [CH2]C(=O)OCOC(=O)C(O)NC(C)=O | [CH2-]C(=O)OCOC(=O)C(O)NC(C)=O | 273.5 |
| CO[CH]C(=O)OCCl | CO[CH-]C(=O)OCCl | 171.3 |